Bonds broken and formed, calculated (isolated molecules, 298.15 K, bond dissociation enthalpies in kJ/mol, machine-learned potential, ±1.9 kJ/mol)

COCSCC#N + N -> N#CCN + COCS; broken C-S in COCSCC#N 274.5, N-H in N 448.6; formed C-N in N#CCN 325.7, S-H in COCS 364.7; ΔH 723.1 - 690.4 = 32.7 kJ/mol